Interaction energies of O[C@@H](Br)CCl and dimethyl ether (COC), H···O, computed (isolated molecules, molecules kept rigid in the shapes that they have in contact, zero with the same shapes far apart, machine-learned potential, ±0.4 kJ/mol)

distance (Å): interaction energy (kJ/mol)
1.34: -10.8
1.54: -39.3
1.74: -45.3
1.94: -42.3
2.14: -36.3
2.44: -27.1
2.74: -19.7
3.24: -11.6
3.74: -7.1
4.74: -3.1
5.74: -1.5
7.74: -0.6